Distorted molecules, calculated positions (Å) and forces (meV/Å, ±9). Atoms in the order of the SMILES, hydrogens last

# C#CC/C=C\C(=O)OCCc1ccccc1

Energy above the relaxed shape: 162 meV

30
positions, forces
C -1.109 -3.234 -2.699 47 30 20
C -0.175 -2.600 -2.273 -2 27 64
C 0.945 -1.804 -1.772 -294 383 2320
C 1.072 -0.512 -2.531 -27 -10 126
C 1.360 0.687 -2.017 8 22 -4
C 1.604 0.919 -0.579 19 -1 -4
O 2.030 0.106 0.205 11 33 17
O 1.283 2.190 -0.255 -4 2 -9
C 1.284 2.509 1.144 9 33 -7
C -0.137 2.428 1.689 -5 9 4
C -0.726 1.055 1.527 -14 -2 -6
C -0.505 0.066 2.483 15 13 23
C -0.966 -1.229 2.286 -10 -33 -2
C -1.654 -1.556 1.121 -7 32 -11
C -1.889 -0.575 0.165 -9 1 1
C -1.433 0.723 0.371 14 -14 20
H -1.925 -3.802 -3.068 -19 -16 -12
H 0.815 -1.598 -0.601 296 -477 -2620
H 1.868 -2.378 -1.886 -20 22 99
H 0.881 -0.574 -3.596 -11 -12 -7
H 1.370 1.562 -2.651 4 0 2
H 1.947 1.824 1.665 8 -9 12
H 1.669 3.525 1.213 -6 -24 -3
H -0.754 3.163 1.171 8 -2 0
H -0.104 2.708 2.744 -4 -3 -5
H 0.045 0.308 3.384 -3 2 -8
H -0.783 -1.986 3.036 2 4 0
H -2.002 -2.565 0.957 3 -15 0
H -2.416 -0.823 -0.746 1 -5 0
H -1.608 1.482 -0.380 -7 8 -9

# C=CCC[C@@](N)(C#N)OC

Energy above the relaxed shape: 8014 meV

22
positions, forces
C 3.581 1.254 -0.193 -876 596 383
C 2.373 1.504 -0.625 -2893 -1201 -1524
C 1.096 0.972 0.075 3009 3219 3330
C 0.691 -0.159 -0.569 -9293 -4580 -7478
C -0.854 -0.824 -0.090 2790 5991 3597
N -1.254 -1.939 -0.662 -4616 -2548 -7865
C -0.549 -1.250 1.227 4413 -4150 13026
N -0.133 -1.662 2.454 -3607 3571 -10488
O -1.679 0.425 0.185 -1697 -3732 -654
C -3.033 -0.116 0.775 4749 10482 1475
H 3.814 0.845 0.730 178 -723 1633
H 4.292 1.792 -0.671 2737 764 -1655
H 2.221 1.752 -1.735 185 404 1848
H 1.381 0.393 0.978 519 1846 1027
H 0.356 1.827 0.281 860 -1778 -430
H -0.005 0.197 -1.586 2637 -1082 1373
H 1.133 -1.164 -0.728 944 1397 74
H -1.754 -1.678 -1.940 2053 -766 4386
H -2.121 -2.383 -0.277 1227 665 -81
H -3.507 -0.686 0.203 -3712 -4857 -4892
H -2.845 -0.395 1.727 508 -1357 2834
H -3.473 0.957 0.812 -117 -2160 79

# C#C/C=C\[C@@H](C=O)CC(C)=O

Energy above the relaxed shape: 4287 meV

21
positions, forces
C 0.926 0.083 -3.995 -4473 -1831 3741
C -0.079 -0.283 -3.238 8929 3182 -6570
C -1.112 -0.760 -2.573 -5513 -1827 3825
C -1.242 -0.634 -1.177 -1013 390 -1210
C -0.153 0.166 -0.352 -6299 -2705 2714
C -0.702 1.518 -0.146 1545 4168 4221
O -0.836 2.129 1.042 149 -3462 -6093
C -0.021 -0.492 0.994 -8416 -7646 -2654
C 0.916 -0.034 1.741 9475 4287 6974
C 0.973 -0.032 3.277 -3092 -3824 -1283
O 1.912 0.477 1.245 512 390 -695
H 1.880 0.286 -4.482 -886 -48 368
H -2.004 -1.232 -3.152 1754 739 1069
H -2.218 -0.954 -0.680 1593 379 -674
H 0.614 -0.037 -0.936 4232 520 -2375
H -0.687 2.072 -1.100 -857 404 515
H -0.953 -0.586 1.676 642 695 -1653
H 0.164 -1.730 1.012 -170 2865 -698
H 0.606 -0.997 3.751 942 319 -820
H 1.874 0.232 3.670 2377 831 690
H 0.172 0.505 3.645 -1430 2175 610